## Calculated reaction enthalpies from bond strengths (isolated molecules, 298.15 K, bond dissociation enthalpies in kcal/mol, machine-learned potential, ±0.5 kcal/mol)

C=CCCCC(C)=O + hydrogen bromide, Br -> C=CCCBr + acetone, CC(C)=O
Broken: C-C in C=CCCCC(C)=O 84.7, Br-H in hydrogen bromide, Br 87.2
Formed: C-Br in C=CCCBr 71.2, C-H in acetone, CC(C)=O 96.4
ΔH = 171.9 - 167.6 = 4.3 kcal/mol

C=C(C)C1COC(=O)C1 + hydrogen peroxide, OO -> water, O + C=C(C)C1COC(=O)C1O
Broken: H-C in C=C(C)C1COC(=O)C1 95.6, O-O in hydrogen peroxide, OO 50.1
Formed: H-O in water, O 118.6, C-O in C=C(C)C1COC(=O)C1O 90.5
ΔH = 145.7 - 209.1 = -63.4 kcal/mol

COC(C)(O)CCl + hydrogen fluoride, F -> COC(O)(F)CCl + methane, C
Broken: C-C in COC(C)(O)CCl 87.3, F-H in hydrogen fluoride, F 136.3
Formed: C-F in COC(O)(F)CCl 120.5, C-H in methane, C 104.7
ΔH = 223.6 - 225.2 = -1.6 kcal/mol

C=CCOC(=O)NCC + water, O -> CCNC(=O)OCO + ethylene, C=C
Broken: C-C in C=CCOC(=O)NCC 98.9, O-H in water, O 118.6
Formed: C-O in CCNC(=O)OCO 101.4, C-H in ethylene, C=C 110.5
ΔH = 217.5 - 211.9 = 5.6 kcal/mol